Clusters of 4 molecules of hydrogen fluoride (±0.1 kcal/mol), computed:

hydrogen bonds: 4, 4, 3, 3, 3, 3
shape: flat, flat, flat, long, long, flat
relative energy (kcal/mol): 0.0, 9.0, 9.8, 10.4, 10.5, 12.6

Lowest (Å):
atom,x,y,z
F,1.391,0.585,0.695
H,1.006,-0.210,1.026
F,-1.510,-0.984,-0.657
H,-1.127,-0.186,-0.984
F,0.063,-1.487,1.251
H,-0.601,-1.435,0.583
F,-0.188,1.093,-1.206
H,0.479,1.040,-0.541

---

Clusters of 6 molecules of hydrogen sulfide (from a machine-learned potential, ±0.5 kJ/mol):

hydrogen bonds: 9, 9, 9, 6, 8, 6, 7, 7, 6, 6, 6, 6
shape: compact, compact, compact, round, compact, round, compact, compact, round, compact, round, compact
relative energy (kJ/mol): 0, 1, 1, 2, 2, 3, 3, 4, 4, 5, 6, 6

Lowest (Å):
18
H12S6
S       1.274      0.986     -0.782
S      -0.241      2.256      2.696
S       1.023     -1.388      2.409
S      -0.069     -2.945     -1.157
S      -1.969      0.015     -3.179
S      -2.695     -0.412      0.810
H       1.358      0.175      0.286
H       2.597      0.990     -0.971
H       0.461      2.416      1.567
H      -0.982      3.344      2.462
H       1.155     -2.411      1.554
H      -0.269     -1.234      2.093
H       0.608     -1.814     -1.392
H      -0.952     -2.304     -0.378
H      -1.673     -1.279     -3.004
H      -0.746      0.391     -2.786
H      -1.991      0.624      1.289
H      -2.545     -0.021     -0.464